Calculated conformers (gas phase, atoms numbered as in the SMILES, hydrogens last, machine-learned potential, ±0.004 eV)

C[Si](C)(C)N1C[C@H](O)[C@@H]2NCN[C@H]2[C@@H]1C(=O)O

| conformer | shape | ΔE (eV) |
| --- | --- | --- |
| 1 | C1-Si2-N5-C6 96°; C6-C7-O8-H30 -155°; C13-C14-C15-O16 -21°; C14-C15-O17-H38 179°; Si2 on N5 axial; O8 on C7 axial; N10 on C9 equatorial; N12 on C13 equatorial; C15 on C14 equatorial | 0.000 |
| 2 | C1-Si2-N5-C6 147°; C6-C7-O8-H30 -151°; C13-C14-C15-O16 -124°; C14-C15-O17-H38 180°; hydrogen bond O8-H···N10 2.14 Å | 0.030 |
| 3 | C1-Si2-N5-C6 74°; C6-C7-O8-H30 -149°; C13-C14-C15-O16 134°; C14-C15-O17-H38 -176°; hydrogen bond O8-H···N10 2.11 Å | 0.040 |
| 4 | C1-Si2-N5-C6 -104°; C6-C7-O8-H30 -156°; C13-C14-C15-O16 -174°; C14-C15-O17-H38 177°; Si2 on N5 axial; O8 on C7 axial; N10 on C9 equatorial; N12 on C13 equatorial; C15 on C14 equatorial | 0.092 |

C[Si](C)(C)N1C[C@H](O)[C@@H]2NCN[C@@H]2[C@H]1C(=O)O

| conformer | shape | ΔE (eV) |
| --- | --- | --- |
| 1 | C1-Si2-N5-C6 -30°; C6-C7-O8-H30 -85°; C13-C14-C15-O16 -36°; C14-C15-O17-H38 -4°; Si2 on N5 axial; O8 on C7 axial; N10 on C9 equatorial; N12 on C13 axial; C15 on C14 axial; hydrogen bond O8-H···N12 2.03 Å | 0.000 |
| 2 | C1-Si2-N5-C6 92°; C6-C7-O8-H30 -150°; C13-C14-C15-O16 -31°; C14-C15-O17-H38 -6°; hydrogen bond O8-H···N10 2.01 Å | 0.058 |
| 3 | C1-Si2-N5-C6 -178°; C6-C7-O8-H30 -36°; C13-C14-C15-O16 24°; C14-C15-O17-H38 -177°; hydrogen bond N10-H···O8 2.20 Å | 0.077 |
| 4 | C1-Si2-N5-C6 -179°; C6-C7-O8-H30 -78°; C13-C14-C15-O16 139°; C14-C15-O17-H38 -176°; hydrogen bond O8-H···N10 2.26 Å | 0.105 |
| 5 | C1-Si2-N5-C6 -54°; C6-C7-O8-H30 -35°; C13-C14-C15-O16 -159°; C14-C15-O17-H38 178°; hydrogen bond N10-H···O8 2.21 Å | 0.111 |